## Geometry (calculated, isolated molecules, Å, at the energy minimum)

19
C7H10O2
H -2.7629 -0.0729 -1.5154
H -0.6523 -0.6993 -2.3775
C 0.6423 0.0847 1.5441
C -0.1458 0.2670 0.2918
C -0.6628 0.3337 -2.0311
H -0.5971 0.9796 -2.9043
H -2.1502 0.1733 1.0391
O 2.2121 -1.2578 2.6797
H -0.0098 0.0227 2.4161
O 1.5771 -1.9670 0.6529
C 1.5024 -1.1540 1.5346
H 1.3105 0.9322 1.7203
H -2.2926 1.6021 -1.2892
H 0.8812 1.5607 -1.0708
H 1.3368 -0.1323 -1.2442
C 0.4994 0.5345 -1.0451
C -1.9400 0.5699 -1.2037
C -1.4770 0.2923 0.2005
H 2.7286 -2.0697 2.6024

Structure: O=C(O)CC1=CCCC1

26
C10H14O2
H -1.3811 3.6056 1.9626
H -0.3249 0.3552 2.1679
C 2.7030 0.2790 -0.6352
C -1.0201 -0.4127 0.2900
C 0.0395 -1.6483 -1.4450
H -1.6323 -3.0778 -1.3814
C -1.2475 1.9349 1.1413
O -1.2406 2.4158 0.0393
C 0.1878 -0.3549 -0.6225
C -1.4559 -2.0024 -1.3923
H -2.0658 0.2164 2.0508
O -1.3297 2.6885 2.2594
H -1.9951 -1.5989 -2.2538
H 0.4236 -1.5473 -2.4584
C -1.9075 -1.3162 -0.1321
H 2.6003 1.2038 1.3848
H 0.0862 0.5256 -1.2673
H 1.4961 1.9671 0.1496
H 3.6649 -0.1669 -0.4350
C -1.1689 0.4696 1.4837
H 1.6975 -1.0487 0.8063
C 1.5047 -0.2501 0.0984
H 0.6107 -2.4366 -0.9502
H -2.8626 -1.5037 0.3410
C 2.0652 1.1004 0.4529
H 2.5526 0.6028 -1.6550

Structure: O=C(O)CC1=CCC[C@@H]1C1CC1

29
C11H16O2
H -0.0676 1.5358 -3.5272
C 0.1927 -0.8848 -1.2136
C 1.0811 -2.2534 0.7346
O 2.1659 -2.4574 1.5137
H -0.4538 2.4410 3.1568
O 0.0122 -2.7477 0.9824
H 2.0448 -0.5667 -0.1174
H 0.6161 -1.1458 -3.3562
H -1.3677 2.5074 0.8397
C -0.7678 1.5137 2.6840
C 0.5679 -0.3562 -2.6074
C 1.4094 -1.3886 -0.4499
H 0.8021 -0.0916 2.3617
H 1.0083 1.4001 1.4148
C -0.4736 0.7260 -2.9213
H -1.3256 0.3133 -3.4694
C -0.8993 1.1669 -1.5473
C -0.8501 0.3880 0.8539
H -1.3379 -0.5332 1.1809
C -0.5357 0.2975 -0.5970
H -1.2433 0.8758 3.4272
C -1.6204 1.6081 1.4010
H 1.5548 0.1091 -2.5482
H -1.4875 2.0566 -1.3703
H -0.5138 -1.7172 -1.2976
H 2.0298 -2.0052 -1.1067
H 1.8800 -3.0482 2.2218
H -2.7018 1.5290 1.4866
C 0.2807 0.7276 1.8705

Structure: O=C(O)C[C@@H]1CCC=C1C1CCC1

26
C9H14O3
H -1.1046 1.7790 0.8142
H -1.1943 -2.2286 0.3763
H -2.8466 0.2473 0.9303
C 1.0054 -0.7973 1.6121
O 2.5332 0.6258 -1.0762
H 0.4756 2.3183 -1.1397
C -1.8841 -0.2492 1.0475
C -0.7681 0.7484 0.6815
H 1.4379 -0.1363 -2.6604
O 1.6767 -1.3481 0.7701
C -1.0690 -0.7059 -1.1361
H -2.7557 -1.7695 -0.2729
H -1.8144 -0.6035 2.0747
H -0.9979 -1.1434 -2.1236
H 2.2688 -0.1511 -0.5651
H 0.2881 0.9558 2.5589
O 0.6115 -1.4412 2.7261
C 0.5054 0.6154 1.5486
C -0.5170 0.4591 -0.7830
H -0.3106 1.6299 -2.5509
H 0.9695 -2.3367 2.6648
C 1.6125 0.8050 -2.1305
C -1.7772 -1.3799 0.0073
C 0.2784 1.3814 -1.6644
H 2.0768 1.4997 -2.8300
H 1.3001 1.2253 1.1204

Structure: O=C(O)C[C@@H]1CCC=C1CCO

23
C8H9F3O3
H -0.5068 -1.7432 0.3888
C -0.2769 0.4095 0.5639
C 2.9890 0.6001 -1.1144
H -1.6757 -0.4564 -2.0019
H -2.4273 0.1295 0.2244
H -1.6983 -2.4740 3.5297
F 2.9263 1.6962 -1.8678
O 2.0324 0.5709 -0.1645
H -1.8505 1.2669 -2.2639
C -0.2103 -1.0027 1.1341
O -1.1393 -2.4564 2.7426
C -1.3363 0.5231 -1.6566
C -1.6023 0.7317 -0.1505
C -1.0830 -1.1683 2.3464
H -1.8544 1.7752 0.0291
H 0.8095 -1.2562 1.4311
H 0.6933 0.6947 -2.7035
F 4.1572 0.5812 -0.5009
F 2.9274 -0.4491 -1.9330
H -0.0751 1.1158 1.3691
C 0.7051 0.5698 -0.5556
C 0.1613 0.6288 -1.7684
O -1.6654 -0.2869 2.9218

Structure: O=C(O)C[C@@H]1CCC=C1OC(F)(F)F

15
C6H8O
O -2.1452 -2.2098 0.6518
H -1.2874 0.8009 1.1978
C 1.0082 0.9860 -0.7745
C -1.4277 -1.8287 -0.2492
C 0.8578 1.0262 0.7601
C 0.2322 -0.2407 -1.1568
H 0.2595 -0.6905 -2.1406
H 0.5686 1.8661 -1.2519
H 2.0487 0.9419 -1.0948
H 1.7292 0.5553 1.2136
C -0.3935 0.1848 1.0782
H -1.4182 -2.3492 -1.2232
H -0.2934 -0.4041 1.9878
H 0.7932 2.0403 1.1475
C -0.5319 -0.6785 -0.1459

Structure: O=CC1=CCCC1